Calculated electron affinities of radicals (isolated molecules, 298.15 K, ±2 kJ/mol):

| radical | anion | electron affinity (kJ/mol) |
| --- | --- | --- |
| CC(C)([CH]S(C)(=O)=O)CO | CC(C)([CH-]S(C)(=O)=O)CO | 216 |
| [CH2]S(=O)(=O)CC(C)(C)CO | [CH2-]S(=O)(=O)CC(C)(C)CO | 248 |
| CN=C([CH]C#N)C[SiH3] | CN=C([CH-]C#N)C[SiH3] | 253 |
| CC(C)(C[O])CS(C)(=O)=O | CC(C)(C[O-])CS(C)(=O)=O | 262 |